## Geometry (computed, gas phase, Å, at the energy minimum)

### C#Cc1coc(C(C)=O)n1, C7H5NO2

Rotational constants (GHz): 3.707, 0.796, 0.658

15
C#Cc1coc(C(C)=O)n1
C 0.32 -0.61 -2.69
N 0.30 -0.32 0.22
H 1.37 -0.45 -2.45
H 0.16 -0.55 -3.76
C 0.03 0.11 1.52
C -0.52 0.42 -2.01
O -1.25 1.20 -2.58
C -0.86 1.13 1.45
H 0.07 -1.61 -2.33
O -1.16 1.36 0.15
C 0.62 -0.47 2.67
H 1.57 -1.41 4.50
C 1.13 -0.97 3.65
C -0.43 0.45 -0.52
H -1.34 1.75 2.19

### C1C[C@@H]2CCC(O[C@H]3CCNC3)CC[C@H]2C1, C14H25NO

Rotational constants (GHz): 1.448, 0.229, 0.218

41
C1C[C@@H]2CCC(O[C@H]3CCNC3)CC[C@H]2C1
H -0.13 0.27 -0.92
H -1.13 -1.96 0.14
H 0.92 2.42 3.93
H 0.46 0.22 -3.00
H -2.07 -0.65 2.15
C -0.62 -1.14 0.65
N 1.73 -2.55 -3.80
H 0.25 3.36 2.60
C 0.15 -0.74 -3.42
H 2.48 -2.30 -3.16
C 0.62 -3.04 -2.98
H -0.81 -0.59 -3.91
O 0.89 -1.50 -1.21
C -1.18 1.21 1.55
H -0.13 -3.49 -3.63
H -2.52 -0.12 0.54
C 0.21 1.24 2.22
H 0.95 -3.78 -2.25
H -1.09 1.76 0.62
H -3.01 1.40 2.76
C 1.35 1.33 1.21
H 2.28 1.57 1.73
H -2.47 2.90 2.02
H 1.14 2.18 0.55
C 1.59 0.09 0.37
C -2.12 1.99 2.50
H 2.02 -0.63 -4.60
C 0.14 2.44 3.17
H 2.02 -0.71 0.99
H 0.73 -1.57 -5.35
H -1.32 1.52 4.46
H -0.99 -1.95 -1.97
C -1.28 2.34 3.73
C 1.20 -1.32 -4.40
H -0.04 -1.60 1.45
H 0.34 0.34 2.83
C 0.04 -1.80 -2.31
C -1.67 -0.20 1.23
H -1.61 3.24 4.24
H 2.33 0.31 -0.40
C 0.37 -0.50 -0.33

### C1C[C@@H]2CC[C@H](O[C@@H]3CCNC3)CC[C@@H]2C1, C14H25NO

Rotational constants (GHz): 1.024, 0.290, 0.272

41
C1C[C@@H]2CC[C@H](O[C@@H]3CCNC3)CC[C@@H]2C1
H -2.15 0.62 -1.90
C -0.17 -1.39 1.13
C 0.71 0.84 2.07
H 2.25 -1.33 -1.35
C 1.97 0.47 -0.21
H -3.59 -1.06 -3.75
C 1.65 3.01 2.52
H 2.88 0.82 -0.70
H -2.13 -2.84 -3.42
C 0.51 -1.65 -0.22
H -1.30 0.15 2.10
C -1.46 -1.89 -1.58
C 2.02 0.97 1.23
N -2.89 -0.06 -2.06
C 0.32 2.28 2.43
C -2.64 -0.71 -3.35
H 2.18 2.71 3.43
H -2.58 -0.73 -0.08
O -0.26 -1.17 -1.31
H 1.99 2.97 0.40
C 1.89 -1.04 -0.36
H -1.38 -2.90 -1.17
H 0.61 -2.74 -0.34
H -1.10 -1.96 1.15
H -0.28 2.71 1.63
H -0.73 -1.78 -3.61
C -1.68 -1.89 -3.10
H -3.56 -1.79 -1.10
H 0.96 0.31 2.99
H 2.55 -1.52 0.37
H 2.80 0.40 1.74
C 2.38 2.47 1.29
C -0.45 0.08 1.42
H -0.28 2.33 3.35
H 1.56 4.09 2.52
H -2.24 0.02 -4.06
H 3.46 2.63 1.32
H 0.47 -1.81 1.91
H 1.14 0.94 -0.75
C -2.69 -1.13 -1.08
H -0.75 0.59 0.50

### NS(=O)(=O)[C@@]1(C(F)(F)NC(=O)c2ccnnc2)CN[C@@H]2OCC[C@@H]21, C12H15F2N5O4S

Rotational constants (GHz): 0.505, 0.140, 0.123

39
NS(=O)(=O)[C@@]1(C(F)(F)NC(=O)c2ccnnc2)CN[C@@H]2OCC[C@@H]21
H -1.82 -0.65 -1.16
C -2.70 0.13 3.61
N -2.56 -1.60 0.57
O 1.78 3.01 -0.67
C -1.01 -0.62 2.12
O -3.34 -0.61 2.58
H 3.55 -0.54 -4.75
C 3.32 0.41 -4.28
H -2.47 0.48 0.05
C 0.16 0.94 0.38
N -0.17 -3.08 0.82
C -2.34 -1.42 1.99
H -0.63 0.86 3.68
H 2.28 -0.46 -2.61
H -3.36 0.94 3.91
N 3.53 2.69 -4.42
C 2.60 0.46 -3.09
H 0.55 -3.77 0.99
O 0.38 -1.82 -1.32
F 1.04 1.15 1.39
H -1.61 1.47 2.35
H -1.00 -3.40 0.35
H -2.31 -2.38 2.50
H 2.72 3.80 -2.90
C 2.36 1.71 -2.56
C -1.94 -0.47 -0.10
N 0.81 0.95 -0.87
S 0.49 -1.76 0.12
C -1.41 0.60 2.97
H -2.51 -0.52 4.47
H -0.25 -1.20 2.63
F -0.72 1.97 0.44
H -3.55 -1.67 0.37
C 2.87 2.80 -3.27
C -0.60 -0.38 0.65
H 0.71 0.14 -1.46
N 3.76 1.48 -4.93
C 1.64 1.98 -1.28
O 1.78 -1.61 0.71

### NS(=O)(=O)[C@@]1(C(F)(F)NC(=O)c2ccnnc2)CN[C@H]2OCC[C@H]21, C12H15F2N5O4S

Rotational constants (GHz): 0.447, 0.147, 0.124

39
NS(=O)(=O)[C@@]1(C(F)(F)NC(=O)c2ccnnc2)CN[C@H]2OCC[C@H]21
C -2.81 0.09 -1.61
O -3.31 -2.05 0.36
N 0.44 -1.28 -1.03
H 0.40 -1.93 0.99
H -2.91 0.98 -2.24
F -1.18 1.66 1.43
N 5.17 2.85 0.78
C -0.48 0.51 1.37
H -1.10 1.18 -0.87
H 3.73 3.19 2.20
C 3.01 1.78 0.74
H 0.90 -2.05 -1.50
H 2.73 0.43 -0.94
H -0.10 -0.10 -2.67
H 5.02 0.90 -1.81
H -3.41 -1.95 -2.11
N 0.82 0.76 0.87
N -2.14 -2.01 2.49
N 5.52 2.21 -0.34
C -0.28 -1.73 0.17
H -3.02 -0.95 -3.52
C 1.69 1.66 1.44
H -0.90 -2.60 -0.02
O -1.42 -1.67 -2.42
O -3.44 0.02 1.71
F -0.41 0.05 2.65
C 4.66 1.38 -0.91
C -1.44 0.15 -0.93
O 1.43 2.32 2.42
H -2.05 -1.49 3.35
C 3.96 2.65 1.30
C -2.76 -1.17 -2.48
C -1.19 -0.52 0.46
H -3.65 0.09 -0.92
S -2.71 -1.11 1.25
H 1.11 0.17 0.09
H -2.69 -2.86 2.58
C -0.56 -0.68 -1.88
C 3.38 1.12 -0.42

### O=C(CCO)c1nnsn1, C4H5N3O2S

Rotational constants (GHz): 3.797, 0.574, 0.515

15
O=C(CCO)c1nnsn1
C -2.12 -0.60 -0.03
H -0.40 -0.84 -1.35
N 3.48 -0.17 -0.83
C 1.57 0.63 -0.08
H -2.12 0.33 1.65
N 2.21 -0.40 -0.71
O -2.42 -0.53 1.35
C 0.09 0.56 0.17
H -2.54 0.26 -0.57
O -0.47 1.49 0.72
C -0.62 -0.68 -0.29
H -2.59 -1.50 -0.41
S 3.81 1.31 -0.16
N 2.31 1.66 0.30
H -0.19 -1.53 0.24